# Calculated conformers (isolated molecules, atoms numbered as in the SMILES, hydrogens last, from a machine-learned potential, ±0.4 kJ/mol)

## CCO[C@@H]1[C@H](Br)[C@H]1NO

conformer: shape | relative energy (kJ/mol)
- 1: C1-C2-O3-C4 174°; C2-O3-C4-C5 -88°; C5-C7-N8-O9 -94°; C7-N8-O9-H19 120° | 0.00
- 2: C1-C2-O3-C4 174°; C2-O3-C4-C5 -87°; C5-C7-N8-O9 161°; C7-N8-O9-H19 -120° | 0.65
- 3: C1-C2-O3-C4 -177°; C2-O3-C4-C5 151°; C5-C7-N8-O9 160°; C7-N8-O9-H19 -123° | 3.03
- 4: C1-C2-O3-C4 -180°; C2-O3-C4-C5 152°; C5-C7-N8-O9 -92°; C7-N8-O9-H19 121° | 5.54
- 5: C1-C2-O3-C4 174°; C2-O3-C4-C5 -88°; C5-C7-N8-O9 46°; C7-N8-O9-H19 -126° | 6.49

## CCO[C@@H]1[C@@H]2CCC[C@H]2CC[C@@H]1Br

- 1: C1-C2-O3-C4 -179°; C2-O3-C4-C5 -123°; O3 on C4 axial; C6 on C5 equatorial; C8 on C9 equatorial; Br13 on C12 equatorial | 0.00
- 2: C1-C2-O3-C4 81°; C2-O3-C4-C5 -132°; O3 on C4 axial; C6 on C5 equatorial; C8 on C9 equatorial; Br13 on C12 equatorial | 4.15
- 3: C1-C2-O3-C4 -84°; C2-O3-C4-C5 -103°; O3 on C4 axial; C6 on C5 equatorial; C8 on C9 equatorial; Br13 on C12 equatorial | 6.35
- 4: C1-C2-O3-C4 171°; C2-O3-C4-C5 70°; O3 on C4 axial; C6 on C5 equatorial; C8 on C9 equatorial; Br13 on C12 equatorial | 29.48

## CCO[C@@H]1[C@@H](C(F)F)[C@@H]2CCN[C@@H]2CN[C@@H]1Br

- 1: C1-C2-O3-C4 169°; C2-O3-C4-C5 -168°; C4-C5-C6-F7 73° | 0.00
- 2: C1-C2-O3-C4 -180°; C2-O3-C4-C5 -142°; C4-C5-C6-F7 49° | 2.74
- 3: C1-C2-O3-C4 168°; C2-O3-C4-C5 -161°; C4-C5-C6-F7 -85° | 6.24
- 4: C1-C2-O3-C4 84°; C2-O3-C4-C5 -149°; C4-C5-C6-F7 73° | 7.00
- 5: C1-C2-O3-C4 84°; C2-O3-C4-C5 -149°; C4-C5-C6-F7 52° | 7.76

## CCO[C@@H]1[C@@H](C(F)F)[C@H]2CCN[C@@H]2CN[C@H]1Br

- 1: C1-C2-O3-C4 -178°; C2-O3-C4-C5 -119°; C4-C5-C6-F7 -173° | 0.00
- 2: C1-C2-O3-C4 67°; C2-O3-C4-C5 -163°; C4-C5-C6-F7 177° | 2.10
- 3: C1-C2-O3-C4 177°; C2-O3-C4-C5 -89°; C4-C5-C6-F7 -62° | 4.78
- 4: C1-C2-O3-C4 -82°; C2-O3-C4-C5 -111°; C4-C5-C6-F7 -180° | 6.19
- 5: C1-C2-O3-C4 79°; C2-O3-C4-C5 -140°; C4-C5-C6-F7 67° | 14.81

## CCO[C@@H]1[C@@H](C(F)F)[C@H]2CCN[C@H]2CN[C@@H]1Br

- 1: C1-C2-O3-C4 164°; C2-O3-C4-C5 -171°; C4-C5-C6-F7 -82° | 0.00
- 2: C1-C2-O3-C4 179°; C2-O3-C4-C5 -150°; C4-C5-C6-F7 -179° | 7.49
- 3: C1-C2-O3-C4 -72°; C2-O3-C4-C5 -125°; C4-C5-C6-F7 -81° | 7.94
- 4: C1-C2-O3-C4 178°; C2-O3-C4-C5 -154°; C4-C5-C6-F7 -80° | 8.02
- 5: C1-C2-O3-C4 84°; C2-O3-C4-C5 -148°; C4-C5-C6-F7 -177° | 11.14

## CCO[C@@H]1[C@@H]2NCN[C@H]2C[C@H]1C#Cc1ncc(CC)nn1

- 1: C1-C2-O3-C4 179°; C2-O3-C4-C5 -169°; C16-C17-C18-C19 93° | 0.00
- 2: C1-C2-O3-C4 174°; C2-O3-C4-C5 -94°; C16-C17-C18-C19 -96° | 3.69
- 3: C1-C2-O3-C4 175°; C2-O3-C4-C5 -94°; C16-C17-C18-C19 92° | 4.00
- 4: C1-C2-O3-C4 175°; C2-O3-C4-C5 -93°; C16-C17-C18-C19 -94° | 4.02
- 5: C1-C2-O3-C4 -70°; C2-O3-C4-C5 -151°; C16-C17-C18-C19 97° | 4.17